Conformers, computed (isolated molecules, atoms numbered as in the SMILES, hydrogens last, ±0.1 kcal/mol)

COC(=O)c1cncc(C(C)(C)C)c1

conformer	shape	relative energy (kcal/mol)
1	C1-O2-C3-O4 0°; O2-C3-C5-C6 0°; C8-C9-C10-C11 -180°	0.00
2	C1-O2-C3-O4 0°; O2-C3-C5-C6 0°; C8-C9-C10-C11 0°	0.01
3	C1-O2-C3-O4 0°; O2-C3-C5-C6 180°; C8-C9-C10-C11 180°	0.41

OC[C@H]1C[C@@H]1/C=C/c1ccc(Cl)cc1

conformer	shape	relative energy (kcal/mol)
1	H15-O1-C2-C3 52°; O1-C2-C3-C4 -153°; C4-C5-C6-C7 -92°; C6-C7-C8-C9 -3°	0.00
2	H15-O1-C2-C3 -51°; O1-C2-C3-C4 83°; C4-C5-C6-C7 22°; C6-C7-C8-C9 -162°	0.11
3	H15-O1-C2-C3 -175°; O1-C2-C3-C4 -152°; C4-C5-C6-C7 -97°; C6-C7-C8-C9 174°	0.91
4	H15-O1-C2-C3 -180°; O1-C2-C3-C4 -35°; C4-C5-C6-C7 -51°; C6-C7-C8-C9 -12°	1.47

O=C(O)CCC(=O)/C=C/Cl

conformer	shape	relative energy (kcal/mol)
1	O1-C2-O3-H11 1°; O1-C2-C4-C5 -16°; C2-C4-C5-C6 -68°; C4-C5-C6-O7 -8°; C5-C6-C8-C9 180°	0.00
2	O1-C2-O3-H11 1°; O1-C2-C4-C5 -15°; C2-C4-C5-C6 -69°; C4-C5-C6-O7 -8°; C5-C6-C8-C9 -2°	0.24
3	O1-C2-O3-H11 0°; O1-C2-C4-C5 -2°; C2-C4-C5-C6 180°; C4-C5-C6-O7 1°; C5-C6-C8-C9 179°	0.69
4	O1-C2-O3-H11 0°; O1-C2-C4-C5 -1°; C2-C4-C5-C6 179°; C4-C5-C6-O7 1°; C5-C6-C8-C9 0°	0.77

CCc1ccc(OC)o1

conformer	shape	relative energy (kcal/mol)
1	C1-C2-C3-C4 0°; C5-C6-O7-C8 -1°	0.00
2	C1-C2-C3-C4 116°; C5-C6-O7-C8 -1°	0.01
3	C1-C2-C3-C4 -118°; C5-C6-O7-C8 -173°	1.63

C=C[C@H](NC(C)=O)O/C=C/c1ccco1

conformer	shape	relative energy (kcal/mol)
1	C1-C2-C3-N4 122°; C2-C3-N4-C5 121°; C3-N4-C5-C6 177°; C2-C3-O8-C9 -165°; C3-O8-C9-C10 2°	0.00
2	C1-C2-C3-N4 -112°; C2-C3-N4-C5 120°; C3-N4-C5-C6 178°; C2-C3-O8-C9 -165°; C3-O8-C9-C10 3°	0.58
3	C1-C2-C3-N4 -114°; C2-C3-N4-C5 137°; C3-N4-C5-C6 -178°; C2-C3-O8-C9 -173°; C3-O8-C9-C10 -171°	1.73
4	C1-C2-C3-N4 -20°; C2-C3-N4-C5 143°; C3-N4-C5-C6 178°; C2-C3-O8-C9 -169°; C3-O8-C9-C10 -165°	1.90
5	C1-C2-C3-N4 -113°; C2-C3-N4-C5 142°; C3-N4-C5-C6 178°; C2-C3-O8-C9 -172°; C3-O8-C9-C10 -168°	2.62

C=C[C@H](NC(C)=O)O/C=C\c1ccco1

conformer	shape	relative energy (kcal/mol)
1	C1-C2-C3-N4 126°; C2-C3-N4-C5 143°; C3-N4-C5-C6 173°; C2-C3-O8-C9 -165°; C3-O8-C9-C10 -167°	0.00
2	C1-C2-C3-N4 -20°; C2-C3-N4-C5 142°; C3-N4-C5-C6 172°; C2-C3-O8-C9 -169°; C3-O8-C9-C10 -165°	0.18
3	C1-C2-C3-N4 -115°; C2-C3-N4-C5 141°; C3-N4-C5-C6 178°; C2-C3-O8-C9 -172°; C3-O8-C9-C10 -172°	1.04
4	C1-C2-C3-N4 -113°; C2-C3-N4-C5 140°; C3-N4-C5-C6 -179°; C2-C3-O8-C9 -172°; C3-O8-C9-C10 -170°	1.06
5	C1-C2-C3-N4 -116°; C2-C3-N4-C5 140°; C3-N4-C5-C6 -178°; C2-C3-O8-C9 -172°; C3-O8-C9-C10 -173°	1.07